Computed bonds broken and formed (gas phase, 298.15 K, bond dissociation enthalpies in kJ/mol, ±2 kJ/mol)

C=CCC(S)(OC)OC + N → NS + C=CCC(OC)OC; broken S-C in C=CCC(S)(OC)OC 299, N-H in N 449; formed S-N in NS 279, C-H in C=CCC(OC)OC 402; ΔH 748 - 681 = 67 kJ/mol